Calculated acidities (gas phase, 298.15 K, ±2 kJ/mol)

**OCC1COO1**

| ion formed | atom | deprotonation enthalpy (kJ/mol) |
| --- | --- | --- |
| [O-]CC1COO1 | O | 1534.5 |

**CC(=O)NC(C)CBr**

| ion formed | atom | deprotonation enthalpy (kJ/mol) |
| --- | --- | --- |
| CC(=O)[N-]C(C)CBr | N | 1469.4 |
| [CH2-]C(=O)NC(C)CBr | C | 1551.1 |

**CC(=O)Oc1csc(OC(C)=O)n1**

| ion formed | atom | deprotonation enthalpy (kJ/mol) |
| --- | --- | --- |
| [CH2-]C(=O)Oc1csc(OC(C)=O)n1 | C | 1490.8 |

**CC(C)CNC(=O)C(C)N**

| ion formed | atom | deprotonation enthalpy (kJ/mol) |
| --- | --- | --- |
| CC(C)C[N-]C(=O)C(C)N | N | 1494.9 |
| C[C-](N)C(=O)NCC(C)C | C | 1582.7 |
| CC(C)CNC(=O)C(C)[NH-] | N | 1585.2 |

**CC(C)c1cc(O)ccn1**

| ion formed | atom | deprotonation enthalpy (kJ/mol) |
| --- | --- | --- |
| CC(C)c1cc([O-])ccn1 | O | 1419.4 |

**O=C(O)CN1C=CC=CC1**

| ion formed | atom | deprotonation enthalpy (kJ/mol) |
| --- | --- | --- |
| O=C([O-])CN1C=CC=CC1 | O | 1409.4 |
| O=C(O)[CH-]N1C=CC=CC1 | C | 1496.1 |